One bond to hydrogen stretched or pressed: calculated positions (Å) and forces (kJ/mol/Å, ±0.9); atoms in the order of the SMILES, hydrogens last

molecule                    bond     relaxed length (Å)  length (Å)  force on H, away from its neighbour (kJ/mol/Å)  energy above the relaxed shape (kJ/mol)
NC/C(CCc1ccccc1)=N/O        C5–H20   1.088               1.002       359.4                                           14.4
CCC[C@@H](C=O)c1ccc(OC)cc1  C12–H27  1.091               1.200       -249.8                                          15.1
CS[C@@H](O)Cc1cccs1         C5–H16   1.089               1.307       -379.1                                          50.8
N#C[C@@](N)(O)CF            O5–H10   0.965               0.887       488.6                                           17.1

**NC/C(CCc1ccccc1)=N/O**

atom x y z Fx Fy Fz
N1 -0.442 -2.698 1.431 1.1 0.0 -2.9
C2 0.238 -1.421 1.500 -0.4 -1.1 -1.0
C3 -0.614 -0.187 1.666 -1.1 -2.3 0.6
C4 0.064 1.150 1.625 7.7 1.4 3.8
C5 -0.156 1.870 0.282 330.3 -70.4 30.7
C6 0.306 1.037 -0.880 8.6 0.0 -0.7
C7 -0.587 0.214 -1.567 -1.3 3.4 3.3
C8 -0.144 -0.619 -2.588 1.5 0.0 -0.7
C9 1.201 -0.639 -2.939 3.0 1.8 1.0
C10 2.100 0.185 -2.268 -3.8 -2.0 -1.0
C11 1.652 1.014 -1.247 0.0 -2.3 -1.7
N12 -1.870 -0.358 1.825 1.9 2.3 -0.3
O13 -2.541 0.877 1.967 1.5 -0.6 -1.2
H14 -1.057 -2.794 2.228 -1.8 0.3 1.4
H15 -1.052 -2.704 0.622 1.1 0.0 1.2
H16 0.950 -1.441 2.329 0.1 0.4 0.6
H17 0.838 -1.289 0.596 -0.6 0.1 0.3
H18 1.135 1.001 1.782 -1.4 -0.7 1.5
H19 -0.317 1.776 2.433 0.3 -1.0 -1.0
H20 -1.131 2.080 0.189 -350.0 74.4 -34.0
H21 0.390 2.815 0.304 4.7 -2.5 0.6
H22 -1.633 0.225 -1.290 -0.3 -0.9 -0.2
H23 -0.848 -1.252 -3.110 -1.4 -0.8 -0.6
H24 1.546 -1.287 -3.733 0.1 -0.4 -0.4
H25 3.146 0.180 -2.539 0.4 -0.2 -0.3
H26 2.355 1.652 -0.725 0.6 1.1 0.7
H27 -3.446 0.593 2.112 -1.1 0.1 0.1

**CCC[C@@H](C=O)c1ccc(OC)cc1**

atom x y z Fx Fy Fz
C1 2.444 3.160 0.233 2.8 0.6 -2.3
C2 2.092 1.742 -0.192 1.8 -1.5 2.3
C3 2.075 0.782 0.989 -4.1 0.7 -4.0
C4 1.728 -0.646 0.584 1.5 -0.2 2.0
C5 1.837 -1.610 1.747 -2.5 -1.2 -7.9
O6 2.066 -1.289 2.886 1.5 2.2 6.9
C7 0.343 -0.791 -0.009 0.5 0.2 4.1
C8 0.153 -1.186 -1.334 -1.1 -0.9 -3.4
C9 -1.118 -1.314 -1.868 0.2 -1.0 -1.3
C10 -2.238 -1.052 -1.078 4.6 0.5 -0.4
O11 -3.441 -1.209 -1.687 -17.7 -0.2 12.8
C12 -4.594 -0.950 -0.908 2.1 -141.4 167.7
C13 -2.070 -0.661 0.248 -0.1 1.7 3.6
C14 -0.783 -0.537 0.768 -0.5 -0.2 -0.4
H15 3.431 3.195 0.695 -1.6 0.2 -0.4
H16 2.446 3.843 -0.616 0.4 -0.9 0.7
H17 1.725 3.534 0.962 -1.4 0.6 1.5
H18 2.815 1.390 -0.933 -0.7 0.2 -0.1
H19 1.117 1.733 -0.683 -1.2 0.4 -0.7
H20 3.047 0.782 1.484 2.8 -0.4 1.7
H21 1.356 1.125 1.736 -0.2 0.3 0.4
H22 2.443 -0.999 -0.168 0.3 -0.2 -0.5
H23 1.661 -2.670 1.484 0.4 -0.4 0.2
H24 1.013 -1.391 -1.958 0.0 0.2 0.1
H25 -1.267 -1.618 -2.895 -0.1 0.7 1.1
H26 -5.442 -1.131 -1.560 -0.1 -7.2 5.6
H27 -4.652 -1.685 0.039 9.8 154.1 -196.4
H28 -4.612 0.086 -0.565 1.5 -5.8 9.4
H29 -2.919 -0.456 0.882 1.0 -0.4 -1.1
H30 -0.664 -0.237 1.802 -0.2 -0.5 -1.2

**CS[C@@H](O)Cc1cccs1**

atom x y z Fx Fy Fz
C1 -0.387 0.985 3.212 0.8 1.8 0.8
S2 -0.052 1.111 1.446 -0.4 0.1 0.1
C3 0.707 -0.520 1.218 15.4 17.8 7.9
O4 -0.205 -1.573 1.429 7.1 0.7 -5.5
C5 1.376 -0.588 -0.158 229.7 220.5 -14.2
C6 0.434 -0.362 -1.296 16.5 17.1 1.7
C7 0.216 0.796 -1.990 -3.1 0.8 -1.7
C8 -0.803 0.676 -2.975 0.5 -1.9 1.5
C9 -1.345 -0.576 -3.013 -0.1 1.2 -1.0
S10 -0.615 -1.610 -1.859 0.6 -2.5 0.5
H11 -0.950 1.871 3.495 0.8 -1.8 -0.1
H12 0.541 0.954 3.780 -1.7 -0.2 -0.8
H13 -0.981 0.098 3.416 -1.0 -1.1 0.6
H14 1.469 -0.643 1.988 -1.8 0.2 -2.7
H15 -0.941 -1.444 0.821 -4.0 0.0 -2.0
H16 2.322 0.313 -0.208 -273.9 -261.7 15.3
H17 1.842 -1.571 -0.236 13.8 11.0 -0.9
H18 0.765 1.705 -1.792 1.1 -1.9 0.1
H19 -1.115 1.478 -3.626 0.0 0.3 -0.1
H20 -2.120 -0.948 -3.661 -0.3 -0.2 0.7

**N#C[C@@](N)(O)CF**

atom x y z Fx Fy Fz
N1 1.888 1.824 -0.755 3.0 3.3 -1.5
C2 1.170 1.006 -0.368 -2.9 -3.6 2.1
C3 0.230 -0.025 0.147 5.6 -9.5 1.7
N4 0.748 -1.315 -0.181 1.9 -0.8 -1.5
O5 0.080 0.126 1.542 251.3 -396.6 -93.1
C6 -1.120 0.126 -0.541 -4.0 0.2 1.6
F7 -1.718 1.288 -0.090 1.1 -0.7 0.3
H8 0.201 -2.021 0.297 0.6 1.9 -0.7
H9 1.707 -1.403 0.124 -1.7 0.1 -0.9
H10 -0.388 0.864 1.693 -256.7 405.4 92.7
H11 -1.004 0.182 -1.619 0.5 -0.3 -0.3
H12 -1.753 -0.715 -0.260 1.4 0.6 -0.7